Calculated positions (Å), relaxed positions (Å), forces (kJ/mol/Å, ±0.9) and work on the way back, half of force times distance (kJ/mol), distorted molecules. Atoms in the order of the SMILES, hydrogens last

C=C(C)/C(C)=C/Oc1ccccc1

C1: at (-2.215, 2.075, -2.723); relaxed (-2.298, 2.006, -2.739); force (-503.6, -322.2, -139.9); work (33.1)
C2: at (-1.229, 1.680, -1.994); relaxed (-1.229, 1.680, -1.994); force (267.6, 4.7, 149.0); work (0.0)
C3: at (-0.111, 2.670, -1.812); relaxed (-0.111, 2.670, -1.812); force (37.8, -4.9, 22.0); work (0.0)
C4: at (-1.128, 0.366, -1.346); relaxed (-1.128, 0.366, -1.346); force (-14.9, -6.7, -6.8); work (0.0)
C5: at (-2.244, -0.623, -1.503); relaxed (-2.244, -0.623, -1.503); force (-0.7, 0.0, -0.9); work (0.0)
C6: at (-0.032, 0.062, -0.637); relaxed (-0.032, 0.062, -0.637); force (1.9, 4.5, -0.7); work (0.0)
O7: at (0.148, -1.186, -0.101); relaxed (0.148, -1.186, -0.101); force (-3.3, 0.7, -2.4); work (0.0)
C8: at (0.868, -1.269, 1.063); relaxed (0.868, -1.269, 1.063); force (1.4, -1.3, 1.1); work (0.0)
C9: at (0.940, -0.229, 1.982); relaxed (0.940, -0.229, 1.982); force (0.6, 1.0, 1.9); work (0.0)
C10: at (1.670, -0.410, 3.155); relaxed (1.670, -0.410, 3.155); force (-0.8, -0.9, -1.9); work (0.0)
C11: at (2.309, -1.615, 3.413); relaxed (2.309, -1.615, 3.413); force (1.1, -0.2, 0.6); work (0.0)
C12: at (2.217, -2.652, 2.488); relaxed (2.217, -2.652, 2.488); force (1.2, -0.7, 1.3); work (0.0)
C13: at (1.501, -2.484, 1.312); relaxed (1.501, -2.484, 1.312); force (-1.2, 0.4, -1.6); work (0.0)
H14: at (-2.362, 2.977, -3.210); relaxed (-2.362, 2.977, -3.210); force (24.9, 160.9, -57.6); work (0.0)
H15: at (-3.118, 1.324, -2.898); relaxed (-3.118, 1.324, -2.898); force (183.1, 159.4, 32.8); work (0.0)
H16: at (0.827, 2.283, -2.211); relaxed (0.827, 2.283, -2.211); force (4.4, 1.6, 1.3); work (0.0)
H17: at (-0.343, 3.597, -2.331); relaxed (-0.343, 3.597, -2.331); force (0.2, -1.7, 1.7); work (0.0)
H18: at (0.050, 2.900, -0.758); relaxed (0.050, 2.900, -0.758); force (3.1, 2.4, 1.2); work (0.0)
H19: at (-3.187, -0.195, -1.159); relaxed (-3.187, -0.195, -1.159); force (-0.2, -0.2, -1.3); work (0.0)
H20: at (-2.372, -0.902, -2.549); relaxed (-2.372, -0.902, -2.549); force (-0.7, 0.9, 1.3); work (0.0)
H21: at (-2.042, -1.523, -0.930); relaxed (-2.042, -1.523, -0.930); force (0.2, 0.3, -0.2); work (0.0)
H22: at (0.796, 0.741, -0.491); relaxed (0.796, 0.741, -0.491); force (-1.3, -0.4, -0.3); work (0.0)
H23: at (0.417, 0.698, 1.799); relaxed (0.417, 0.698, 1.799); force (-0.3, 0.5, -0.4); work (0.0)
H24: at (1.725, 0.397, 3.872); relaxed (1.725, 0.397, 3.872); force (-0.1, 0.9, 0.6); work (0.0)
H25: at (2.871, -1.748, 4.327); relaxed (2.871, -1.748, 4.327); force (-0.6, 0.1, -0.8); work (0.0)
H26: at (2.709, -3.595, 2.680); relaxed (2.709, -3.595, 2.680); force (-0.2, 0.6, 0.0); work (0.0)
H27: at (1.422, -3.273, 0.580); relaxed (1.422, -3.273, 0.580); force (-0.1, 0.0, 0.0); work (0.0)

Sum of the work: 33.1 kJ/mol. Energy above the relaxed shape: 34.7 kJ/mol

C=C[C@H](Cl)OC/C=C/c1ccc(F)cc1

C1: at (-1.340, -2.144, -3.644); relaxed (-1.389, -2.125, -3.639); force (-151.5, -40.7, 60.7); work (3.5)
C2: at (-0.474, -1.170, -3.870); relaxed (-0.480, -1.186, -3.886); force (68.8, -78.6, -203.3); work (2.0)
C3: at (-0.079, -0.216, -2.859); relaxed (-0.070, -0.192, -2.861); force (142.9, 127.6, -39.8); work (2.2)
Cl4: at (-0.663, 1.467, -3.373); relaxed (-0.704, 1.455, -3.373); force (-5.3, -20.4, 3.8); work (0.2)
O5: at (1.309, -0.208, -2.764); relaxed (1.302, -0.177, -2.773); force (-2.5, 47.9, 6.9); work (0.7)
C6: at (1.845, 0.690, -1.754); relaxed (1.830, 0.661, -1.736); force (-45.6, -285.8, 118.0); work (5.5)
C7: at (1.386, 0.207, -0.369); relaxed (1.397, 0.225, -0.376); force (73.5, 110.3, -182.4); work (2.0)
C8: at (0.627, 0.951, 0.407); relaxed (0.615, 0.984, 0.402); force (-86.0, 139.6, 66.7); work (2.7)
C9: at (0.163, 0.635, 1.760); relaxed (0.141, 0.654, 1.750); force (-193.3, 119.4, -17.9); work (3.4)
C10: at (-0.959, 1.357, 2.319); relaxed (-0.928, 1.375, 2.288); force (209.8, 28.5, -282.2); work (7.9)
C11: at (-1.437, 1.099, 3.540); relaxed (-1.433, 1.087, 3.549); force (-48.2, -90.4, 224.0); work (1.5)
C12: at (-0.862, 0.061, 4.288); relaxed (-0.845, 0.069, 4.274); force (152.6, -73.7, -104.7); work (1.7)
F13: at (-1.345, -0.260, 5.484); relaxed (-1.320, -0.219, 5.495); force (-23.2, 16.7, 31.0); work (0.2)
C14: at (0.251, -0.674, 3.799); relaxed (0.226, -0.660, 3.786); force (-220.5, 172.2, -40.1); work (4.2)
C15: at (0.686, -0.363, 2.505); relaxed (0.715, -0.361, 2.524); force (220.6, -196.2, 105.3); work (4.0)
H16: at (-1.884, -2.193, -2.679); relaxed (-1.872, -2.198, -2.675); force (50.5, -2.0, -59.1); work (0.2)
H17: at (-1.704, -2.844, -4.406); relaxed (-1.676, -2.839, -4.396); force (50.3, 31.5, 26.5); work (0.9)
H18: at (0.056, -1.110, -4.855); relaxed (0.011, -1.098, -4.846); force (-53.9, 11.7, 100.3); work (1.7)
H19: at (-0.538, -0.361, -1.925); relaxed (-0.552, -0.360, -1.899); force (-65.1, -17.6, 115.4); work (1.9)
H20: at (2.910, 0.601, -1.848); relaxed (2.908, 0.576, -1.853); force (45.4, -14.8, -10.6); work (0.2)
H21: at (1.572, 1.673, -1.937); relaxed (1.532, 1.694, -1.921); force (-73.0, 178.5, -37.4); work (3.0)
H22: at (1.724, -0.743, -0.074); relaxed (1.726, -0.755, -0.049); force (34.6, -112.9, 30.0); work (1.1)
H23: at (0.301, 1.940, 0.047); relaxed (0.274, 1.935, 0.003); force (13.9, -45.6, 0.1); work (-0.1)
H24: at (-1.338, 2.164, 1.699); relaxed (-1.374, 2.170, 1.705); force (-20.4, -7.6, 24.8); work (0.4)
H25: at (-2.230, 1.665, 3.989); relaxed (-2.263, 1.637, 3.968); force (-27.4, 11.3, -0.4); work (0.3)
H26: at (0.651, -1.458, 4.377); relaxed (0.666, -1.436, 4.395); force (47.4, -67.3, 49.5); work (0.1)
H27: at (1.584, -0.934, 2.153); relaxed (1.563, -0.913, 2.145); force (-94.5, 58.5, 14.9); work (1.5)

Sum of the work: 53.1 kJ/mol. Energy above the relaxed shape: 52.7 kJ/mol